**Heats of reaction (calculated, isolated molecules, 298.15 K, from a machine-learned potential, ±2 kJ/mol)**

| reaction | heat of reaction (kJ/mol) | Gibbs energy of reaction (kJ/mol) |
| --- | --- | --- |
| C#CC=CC=CC#C + Cl = C#CC=CC(Cl)CC#C | -29 | 14 |
| C#CC=CC=CC#C + C = C#C + C#CC=CC=CC | 35 | 33 |
| C#CC=CC=CC#C + C = C#CC + C#CC=CC=C | 27 | 20 |
| C#CC=CC=CC#C + Br = C#CC=CC(Br)CC#C | -37 | 5 |